A molecule relaxed and distorted: calculated positions (Å); atoms in the order of the SMILES, hydrogens last

C=CCOCOCC#N

53.0 kJ/mol higher:
atom x y z
C1 1.238 -2.730 -0.699
C2 1.182 -1.576 -1.355
C3 1.298 -0.216 -0.654
O4 0.185 0.597 -0.872
C5 -0.955 0.168 -0.220
O6 -0.879 0.423 1.237
C7 -0.802 1.807 1.523
C8 -2.045 2.515 1.278
N9 -2.982 3.019 1.051
H10 1.117 -3.685 -1.219
H11 1.350 -2.751 0.383
H12 1.008 -1.525 -2.403
H13 2.161 0.323 -1.118
H14 1.510 -0.361 0.414
H15 -1.107 -0.915 -0.278
H16 -1.796 0.704 -0.596
H17 0.062 2.260 0.939
H18 -0.504 1.840 2.612

Relaxed:
atom x y z
C1 1.216 -2.717 -0.681
C2 1.164 -1.560 -1.340
C3 1.308 -0.229 -0.674
O4 0.163 0.599 -0.896
C5 -0.963 0.183 -0.189
O6 -0.840 0.413 1.199
C7 -0.745 1.780 1.522
C8 -2.012 2.493 1.267
N9 -3.007 3.039 1.049
H10 1.122 -3.664 -1.191
H11 1.365 -2.739 0.391
H12 1.006 -1.545 -2.411
H13 2.140 0.328 -1.101
H14 1.483 -0.354 0.397
H15 -1.128 -0.889 -0.277
H16 -1.802 0.746 -0.599
H17 0.047 2.271 0.954
H18 -0.515 1.843 2.582